## Geometry and vibrations, calculated (isolated molecules, Å, at the energy minimum)

### CC(=O)C/C=C/N(C)C, C7H13NO

22
C7H13NO
H -1.358 1.368 3.360
C 2.521 0.063 -1.935
H 2.811 0.750 -2.725
H -1.161 -0.169 -1.132
N -0.861 0.760 1.430
H -2.796 0.513 0.599
H 3.348 -0.618 -1.729
H -1.768 1.737 -0.170
H -2.476 2.058 1.416
C 1.325 -0.746 -2.362
H -1.797 -0.315 3.008
C -0.340 -0.568 -0.552
O 0.944 -0.776 -3.512
H 2.306 0.607 -1.016
H 0.045 -2.317 -1.741
C -0.142 -0.187 0.720
H 1.315 -1.919 -0.562
C -1.045 0.465 2.838
H 0.678 -0.620 1.284
H -0.101 0.131 3.265
C 0.593 -1.503 -1.268
C -2.040 1.288 0.784

Frequencies (harmonic, cm-1): 43, 50, 77, 125, 152, 196, 238, 246, 283, 343, 370, 409, 455, 508, 559, 622, 793, 832, 858, 917, 970, 988, 1041, 1084, 1102, 1117, 1129, 1169, 1176, 1252, 1276, 1303, 1328, 1380, 1387, 1392, 1448, 1470, 1474, 1478, 1488, 1492, 1499, 1515, 1528, 1706, 1772, 2974, 2980, 3040, 3043, 3085, 3087, 3106, 3115, 3130, 3134, 3147, 3163, 3187
Zero-point energy: 503.8 kJ/mol
Entropy at 298.15 K (vibrations below 60 cm^-1 counted as 60): 431.5 J/(mol K)
Rotational constants (GHz): 3.634, 0.672, 0.645

### CC(=O)C/C=C\N(C)C, C7H13NO

22
C7H13NO
H 0.378 -2.062 1.234
H 2.014 1.197 0.297
H 1.000 -2.745 -0.275
C 0.573 -1.851 0.176
H -2.004 1.152 1.375
C 2.881 -1.129 0.306
C -0.021 1.107 0.626
C -1.400 0.508 0.732
H 3.166 -1.992 -0.294
H 3.547 -0.305 0.061
H 3.017 -1.385 1.364
H -0.366 -1.637 -0.325
C 1.161 0.530 0.328
H -1.403 -0.487 1.165
H -2.900 1.545 -2.248
H 0.035 2.179 0.758
O -2.394 -0.640 -1.111
H -1.413 2.225 -1.543
C -2.359 1.729 -1.326
H -2.933 2.395 -0.680
N 1.512 -0.762 0.001
C -2.091 0.426 -0.620

Frequencies (harmonic, cm-1): 21, 43, 86, 107, 154, 213, 219, 244, 305, 332, 399, 434, 495, 524, 600, 681, 734, 800, 840, 886, 961, 974, 1038, 1065, 1090, 1111, 1130, 1175, 1188, 1260, 1278, 1304, 1309, 1392, 1410, 1449, 1457, 1474, 1480, 1488, 1491, 1496, 1511, 1524, 1535, 1699, 1765, 2980, 2982, 3045, 3050, 3084, 3094, 3117, 3132, 3146, 3154, 3157, 3165, 3181
Zero-point energy: 505.1 kJ/mol
Entropy at 298.15 K (vibrations below 60 cm^-1 counted as 60): 428.6 J/(mol K)
Rotational constants (GHz): 3.077, 0.895, 0.784

### C[Si](C)(C)[C@H](F)CCC#N, C7H14FNSi

24
C7H14FNSi
H 3.059 -1.040 -1.056
C 1.507 0.413 -0.672
F 1.061 -1.672 0.348
H 0.357 1.555 2.132
C -0.289 0.696 2.312
H -1.577 -2.222 1.565
Si -1.000 0.022 0.725
C 0.437 -0.607 -0.349
H -2.241 0.986 -1.195
H 1.045 1.259 -1.184
H 0.297 -0.068 2.825
H 1.945 0.786 0.255
C -1.886 1.357 -0.233
N 1.713 -0.835 -3.896
H 0.057 -1.042 -1.279
H -2.961 -1.133 1.692
C 2.632 -0.163 -1.539
C 2.141 -0.550 -2.861
H -2.753 1.716 0.323
H -1.085 1.017 2.985
H 3.429 0.567 -1.670
C -2.122 -1.425 1.060
H -1.239 2.215 -0.421
H -2.526 -1.831 0.132

Frequencies (harmonic, cm-1): 28, 48, 76, 107, 128, 141, 157, 164, 184, 191, 200, 211, 262, 302, 351, 367, 450, 562, 625, 680, 687, 706, 713, 766, 767, 823, 863, 868, 871, 908, 939, 1011, 1061, 1111, 1214, 1222, 1290, 1292, 1296, 1301, 1342, 1365, 1399, 1458, 1460, 1461, 1469, 1471, 1476, 1480, 1482, 2296, 3024, 3028, 3030, 3032, 3049, 3074, 3100, 3111, 3112, 3113, 3115, 3118, 3122, 3124
Zero-point energy: 515.9 kJ/mol
Entropy at 298.15 K (vibrations below 60 cm^-1 counted as 60): 492.8 J/(mol K)
Rotational constants (GHz): 1.752, 0.597, 0.575

### CS(=O)(=O)COCOCB(O)O, C4H11BO6S

23
C4H11BO6S
C -1.328 0.059 0.364
H 3.947 3.582 -0.910
H -1.999 0.784 -0.092
H 2.401 0.286 -1.730
H -0.730 0.547 1.136
H -3.947 -2.589 0.416
H 0.619 -1.595 0.704
O 3.364 2.945 -1.328
O 1.540 0.090 0.150
C -3.352 -1.810 -0.054
O -1.498 -2.180 1.722
S -2.349 -1.134 1.231
C 0.718 -0.978 -0.185
H -3.994 -1.029 -0.453
H 2.841 1.368 1.354
H -2.705 -2.228 -0.818
O -3.179 -0.389 2.132
H 1.124 -1.544 -1.024
H 1.027 1.341 -1.434
O 3.252 2.086 0.864
B 2.892 2.030 -0.443
C 1.915 0.905 -0.968
O -0.558 -0.546 -0.634

Frequencies (harmonic, cm-1): 27, 32, 45, 72, 109, 126, 162, 188, 207, 243, 296, 329, 372, 398, 435, 456, 460, 494, 528, 590, 630, 655, 701, 794, 808, 914, 935, 956, 971, 974, 1009, 1028, 1061, 1100, 1166, 1172, 1204, 1242, 1272, 1299, 1329, 1343, 1354, 1379, 1425, 1438, 1458, 1466, 1470, 1473, 1490, 1528, 3011, 3056, 3060, 3063, 3065, 3132, 3143, 3171, 3181, 3828, 3859
Zero-point energy: 467.6 kJ/mol
Entropy at 298.15 K (vibrations below 60 cm^-1 counted as 60): 492.3 J/(mol K)
Rotational constants (GHz): 2.085, 0.299, 0.292

### O=S(=O)(Nc1ccc2ncncc2c1)c1c[nH]c2cccnc12, C15H11N5O2S

34
C15H11N5O2S
C 0.209 1.658 -1.775
C 0.474 -1.214 1.797
C 1.444 1.730 -2.459
C -1.144 1.510 0.208
H 2.490 -3.754 0.700
C -1.402 -2.324 1.217
H 0.432 1.830 -5.519
H -0.398 1.662 2.103
C 0.099 1.578 -0.370
H -2.414 -2.636 1.023
C 0.833 -2.462 1.245
C 2.635 -0.635 2.074
N -0.330 -3.116 0.908
N 1.532 1.788 -3.766
C -0.946 1.646 -2.583
H -3.274 1.474 -0.110
N -0.858 1.709 -3.941
C 0.350 1.777 -4.442
O -1.755 0.336 3.728
C -2.312 1.516 -0.598
S -1.953 0.147 2.333
N 1.357 -0.290 2.200
C 2.171 -2.809 1.117
H 0.991 1.557 0.244
O -3.253 -0.052 1.784
N -1.273 1.475 1.622
H -3.095 1.579 -2.590
H 2.373 1.739 -1.897
H -0.391 -4.023 0.487
H 3.360 0.100 2.400
C 3.081 -1.860 1.554
C -2.215 1.573 -1.962
H 4.142 -2.050 1.490
C -0.958 -1.157 1.776

Frequencies (harmonic, cm-1): 18, 22, 46, 74, 93, 111, 140, 179, 210, 234, 250, 264, 298, 301, 362, 378, 408, 426, 434, 450, 483, 489, 512, 523, 540, 575, 590, 597, 602, 638, 653, 666, 672, 714, 776, 787, 790, 794, 801, 803, 859, 864, 878, 890, 902, 943, 945, 947, 981, 986, 1000, 1004, 1042, 1054, 1095, 1114, 1145, 1164, 1192, 1198, 1234, 1241, 1258, 1268, 1292, 1313, 1339, 1344, 1356, 1376, 1407, 1414, 1436, 1443, 1455, 1457, 1498, 1529, 1539, 1570, 1610, 1613, 1626, 1662, 1674, 3147, 3176, 3179, 3192, 3196, 3207, 3215, 3227, 3273, 3509, 3679
Zero-point energy: 657.1 kJ/mol
Entropy at 298.15 K (vibrations below 60 cm^-1 counted as 60): 558.2 J/(mol K)
Rotational constants (GHz): 0.356, 0.207, 0.159

### N#C[C@](O)(COC(F)(F)F)C1CCC1, C8H10F3NO2

24
C8H10F3NO2
H -0.999 -1.355 1.482
F 1.407 -1.526 -4.212
F -0.031 0.078 -4.171
H -0.878 -0.834 -1.216
H 1.808 -1.385 -0.324
C 0.421 -0.994 -3.519
C -0.080 -0.117 -1.403
F -0.588 -1.870 -3.471
C 0.178 0.854 2.392
H 0.473 1.859 2.680
H -1.180 -0.342 3.752
C -0.331 0.650 0.950
H -1.894 1.122 3.050
H -2.379 -0.312 1.059
C -1.184 0.314 2.886
H -0.803 1.560 0.578
C -1.385 -0.338 1.499
N 2.465 2.037 -0.470
O 1.257 -1.027 0.379
H -0.479 0.805 -1.822
H 0.983 0.156 2.612
C 1.682 1.201 -0.316
C 0.654 0.152 -0.099
O 0.884 -0.687 -2.297

Frequencies (harmonic, cm-1): 18, 43, 68, 82, 113, 123, 160, 180, 229, 240, 290, 326, 392, 423, 442, 458, 474, 538, 608, 620, 626, 657, 722, 764, 792, 848, 902, 925, 941, 949, 971, 1004, 1047, 1086, 1111, 1134, 1180, 1203, 1210, 1218, 1256, 1264, 1266, 1278, 1283, 1293, 1302, 1313, 1352, 1412, 1436, 1485, 1493, 1510, 1520, 2285, 3066, 3071, 3073, 3077, 3084, 3129, 3137, 3140, 3150, 3804
Zero-point energy: 476.1 kJ/mol
Entropy at 298.15 K (vibrations below 60 cm^-1 counted as 60): 490.6 J/(mol K)
Rotational constants (GHz): 1.290, 0.368, 0.325